**Reaction enthalpies from bond strengths (computed, isolated molecules, 298.15 K, bond dissociation enthalpies in kJ/mol, ±1.6 kJ/mol)**

ketene (C=C=O) + water (O) -> O=C=CO + hydrogen ([H][H]); broken C-H in ketene (C=C=O) 443.3, O-H in water (O) 496.4; formed C-O in O=C=CO 364.4, H-H in hydrogen ([H][H]) 435.4; ΔH 939.7 - 799.8 = 139.9 kJ/mol